Calculated vibrations (isolated molecules, harmonic)

O/N=C\CSc1nnon1, C3H4N4O2S

Vibrational wavenumbers, cm⁻¹: 36, 64, 67, 140, 224, 266, 328, 368, 427, 506, 553, 638, 675, 724, 731, 734, 894, 898, 925, 931, 1043, 1048, 1063, 1220, 1236, 1278, 1333, 1387, 1429, 1457, 1526, 1698, 3092, 3157, 3211, 3845
Zero-point energy: 234.2 kJ/mol
Entropy at 298.15 K (vibrations below 60 cm^-1 counted as 60): 407.9 J/(mol K)
Rotational constants (GHz): 2.913, 0.644, 0.580

C#CCOc1nnc(C(=O)O)o1, C6H4N2O4

Vibrational wavenumbers, cm⁻¹: 40, 51, 92, 139, 144, 211, 243, 308, 339, 360, 463, 545, 608, 642, 645, 652, 702, 710, 747, 759, 790, 947, 988, 1000, 1039, 1055, 1116, 1181, 1300, 1309, 1382, 1399, 1477, 1490, 1583, 1645, 1861, 2189, 3091, 3158, 3462, 3712
Zero-point energy: 272.6 kJ/mol
Entropy at 298.15 K (vibrations below 60 cm^-1 counted as 60): 429.0 J/(mol K)
Rotational constants (GHz): 2.715, 0.466, 0.441

c1ccc(OC[C@H]2N[C@H]3CCCN[C@H]3O2)nc1, C12H17N3O2

Vibrational wavenumbers, cm⁻¹: 24, 41, 49, 92, 116, 171, 202, 235, 287, 304, 318, 363, 409, 419, 437, 471, 505, 530, 552, 602, 618, 632, 711, 735, 749, 762, 793, 825, 840, 873, 880, 890, 914, 934, 942, 973, 978, 995, 1007, 1007, 1033, 1054, 1068, 1078, 1087, 1101, 1116, 1131, 1161, 1163, 1190, 1199, 1228, 1268, 1280, 1287, 1291, 1320, 1322, 1331, 1340, 1354, 1363, 1368, 1377, 1394, 1397, 1408, 1437, 1469, 1480, 1484, 1491, 1494, 1501, 1509, 1519, 1620, 1652, 3016, 3024, 3026, 3036, 3038, 3055, 3076, 3086, 3089, 3093, 3148, 3178, 3196, 3219, 3224, 3486, 3506
Zero-point energy: 765.9 kJ/mol
Entropy at 298.15 K (vibrations below 60 cm^-1 counted as 60): 491.7 J/(mol K)
Rotational constants (GHz): 0.868, 0.312, 0.262

c1ccc(OC[C@H]2N[C@@H]3CCCN[C@@H]3O2)nc1, C12H17N3O2

Vibrational wavenumbers, cm⁻¹: 33, 37, 54, 95, 110, 155, 179, 228, 261, 288, 309, 389, 418, 427, 458, 482, 525, 548, 575, 606, 631, 643, 727, 748, 760, 782, 792, 796, 833, 842, 868, 878, 879, 906, 938, 977, 981, 992, 1004, 1006, 1046, 1056, 1064, 1081, 1088, 1104, 1114, 1123, 1156, 1160, 1169, 1193, 1224, 1247, 1278, 1293, 1299, 1314, 1319, 1332, 1339, 1344, 1358, 1363, 1380, 1384, 1396, 1422, 1434, 1469, 1478, 1487, 1489, 1494, 1510, 1516, 1528, 1621, 1650, 2983, 3044, 3058, 3071, 3083, 3084, 3089, 3094, 3101, 3110, 3152, 3173, 3192, 3216, 3222, 3520, 3553
Zero-point energy: 766.9 kJ/mol
Entropy at 298.15 K (vibrations below 60 cm^-1 counted as 60): 493.1 J/(mol K)
Rotational constants (GHz): 1.062, 0.287, 0.260

O=C(Nc1cccc2c[nH]cc12)NC1CCCCCCC1, C17H23N3O

Vibrational wavenumbers, cm⁻¹: 19, 31, 36, 65, 76, 86, 139, 177, 196, 207, 223, 228, 252, 268, 286, 315, 347, 351, 376, 400, 416, 461, 488, 502, 525, 542, 561, 585, 590, 596, 608, 647, 665, 699, 731, 737, 741, 770, 776, 778, 805, 821, 835, 864, 874, 892, 897, 912, 914, 972, 975, 993, 997, 1041, 1053, 1060, 1083, 1096, 1106, 1115, 1123, 1144, 1161, 1163, 1182, 1194, 1204, 1236, 1248, 1266, 1271, 1286, 1292, 1299, 1309, 1323, 1355, 1366, 1380, 1381, 1388, 1392, 1395, 1402, 1405, 1411, 1418, 1425, 1466, 1486, 1490, 1493, 1494, 1498, 1499, 1502, 1516, 1528, 1565, 1573, 1601, 1675, 1748, 3010, 3013, 3020, 3022, 3026, 3043, 3051, 3055, 3057, 3059, 3067, 3068, 3075, 3088, 3105, 3178, 3189, 3204, 3274, 3277, 3617, 3628, 3673
Zero-point energy: 1005.8 kJ/mol
Entropy at 298.15 K (vibrations below 60 cm^-1 counted as 60): 580.0 J/(mol K)
Rotational constants (GHz): 0.502, 0.192, 0.168

NCN[C@H](C=O)[C@]1(NC(=O)c2cnc(Br)cn2)CCCS1, C12H16BrN5O2S

Vibrational wavenumbers, cm⁻¹: 16, 30, 38, 46, 67, 71, 89, 101, 114, 137, 155, 162, 196, 222, 243, 263, 267, 283, 288, 299, 327, 374, 381, 387, 416, 486, 490, 508, 513, 569, 577, 603, 634, 662, 706, 729, 731, 787, 797, 810, 828, 846, 872, 902, 927, 933, 939, 977, 979, 988, 1008, 1028, 1039, 1040, 1065, 1089, 1097, 1125, 1144, 1188, 1193, 1197, 1201, 1213, 1252, 1272, 1277, 1287, 1301, 1316, 1337, 1346, 1349, 1371, 1382, 1412, 1436, 1479, 1486, 1493, 1506, 1514, 1535, 1543, 1565, 1605, 1648, 1726, 1773, 2956, 3020, 3052, 3054, 3063, 3066, 3069, 3101, 3122, 3130, 3205, 3220, 3496, 3506, 3590, 3601
Zero-point energy: 758.8 kJ/mol
Entropy at 298.15 K (vibrations below 60 cm^-1 counted as 60): 634.5 J/(mol K)
Rotational constants (GHz): 0.475, 0.091, 0.085